Tautomeric equilibria, computed (gas phase, 298.15 K, machine-learned potential, ±0.014 eV):

tautomer A: tautomer B | ΔH (A to B) (eV) | ΔG (A to B) (eV)
- Nc1ccc(C(O)CC=O)cc1: Nc1ccc(C(O)C=CO)cc1 | 0.314 | 0.328
- O=C(O)C(O)CS: OC(O)=C(O)CS | 0.989 | 0.932
- O=C(O)C(O)CS: OC(O)C(O)C=S | 1.128 | 1.108
- O=C(O)C(O)CS: O=C(CS)C(O)O | 0.679 | 0.613
- O=C(O)C(O)CS: OC(=CS)C(O)O | 1.077 | 1.045